Calculated positions (bohr), displacements from the relaxed shape (bohr), forces (hartree/bohr, ±0.00018) and work on the way back, half of force times distance (hartree), distorted molecules. Atoms in the order of the SMILES, hydrogens last

## C=C[C@H](F)C[C@H](N)C=C

| atom | x (bohr) | y (bohr) | z (bohr) | dx (bohr) | dy (bohr) | dz (bohr) | Fx (hartree/bohr) | Fy (hartree/bohr) | Fz (hartree/bohr) | work (hartree) |
| --- | --- | --- | --- | --- | --- | --- | --- | --- | --- | --- |
| C1 | -1.903 | -6.505 | -0.182 | 0.163 | -0.075 | -0.123 | -0.0930 | 0.0330 | -0.0871 | 0.0035 |
| C2 | -1.617 | -4.123 | -1.247 | 0.197 | 0.092 | -0.029 | 0.0133 | -0.0487 | 0.1209 | 0.0027 |
| C3 | -0.206 | -1.833 | -0.303 | -0.142 | 0.330 | 0.083 | 0.0375 | -0.0436 | -0.0386 | 0.0115 |
| F4 | 1.397 | -2.795 | 1.601 | 0.078 | 0.167 | -0.107 | -0.0103 | 0.0129 | 0.0140 | 0.0001 |
| C5 | -1.625 | 0.724 | 0.415 | -0.161 | 0.491 | 0.102 | 0.0546 | -0.1106 | -0.0458 | 0.0339 |
| C6 | 0.317 | 2.742 | 1.180 | 0.042 | 0.316 | 0.162 | 0.0439 | -0.2014 | 0.0015 | 0.0308 |
| N7 | -1.121 | 4.405 | 2.017 | 0.202 | -0.122 | 0.162 | -0.2016 | 0.0448 | 0.0751 | 0.0170 |
| C8 | 1.743 | 3.637 | -0.746 | -0.048 | 0.345 | 0.463 | 0.1611 | 0.0228 | -0.1920 | 0.0444 |
| C9 | 4.640 | 3.235 | -1.127 | 0.348 | 0.159 | 0.254 | -0.1599 | 0.0312 | -0.0196 | 0.0278 |
| H10 | -0.916 | -6.802 | 1.325 | 0.042 | 0.084 | -0.268 | 0.0499 | -0.0358 | 0.0963 | 0.0134 |
| H11 | -3.882 | -7.908 | -0.803 | -0.499 | -0.080 | -0.054 | 0.0767 | 0.0432 | 0.0141 | 0.0212 |
| H12 | -2.622 | -4.420 | -2.708 | 0.308 | -0.643 | 0.172 | -0.0731 | 0.0284 | -0.1215 | 0.0308 |
| H13 | 1.120 | -1.874 | -1.888 | -0.194 | -0.110 | -0.017 | 0.0066 | 0.0331 | -0.0034 | 0.0024 |
| H14 | -2.706 | 0.707 | -1.420 | -0.048 | -0.102 | -0.149 | -0.0047 | 0.0266 | 0.0301 | 0.0035 |
| H15 | -2.300 | -0.285 | 2.053 | 0.415 | -0.088 | 0.155 | -0.0335 | 0.0235 | 0.0133 | 0.0070 |
| H16 | 1.642 | 1.739 | 2.548 | 0.059 | -0.030 | 0.067 | -0.0079 | 0.0071 | -0.0070 | 0.0006 |
| H17 | -0.277 | 5.799 | 2.207 | -0.044 | -0.195 | -0.210 | 0.0876 | 0.1781 | 0.0250 | 0.0219 |
| H18 | -2.025 | 4.131 | 3.640 | 0.344 | 0.136 | 0.274 | -0.0111 | -0.0126 | 0.0078 | 0.0017 |
| H19 | 0.700 | 4.322 | -2.894 | -0.010 | 0.183 | -0.160 | 0.0273 | -0.0152 | 0.0738 | 0.0074 |
| H20 | 5.239 | 3.622 | -3.092 | -0.073 | -0.096 | -0.064 | 0.0076 | -0.0032 | 0.0237 | 0.0009 |
| H21 | 5.415 | 2.232 | 0.366 | 0.033 | -0.013 | 0.227 | 0.0292 | -0.0135 | 0.0193 | -0.0028 |

Sum of the work: 0.2796 hartree. Energy above the relaxed shape: 0.2894 hartree

## CC(=O)NCC(=O)C[C@H](O)Cc1ccccc1

| atom | x (bohr) | y (bohr) | z (bohr) | dx (bohr) | dy (bohr) | dz (bohr) | Fx (hartree/bohr) | Fy (hartree/bohr) | Fz (hartree/bohr) | work (hartree) |
| --- | --- | --- | --- | --- | --- | --- | --- | --- | --- | --- |
| C1 | -8.926 | -2.220 | 2.624 | -0.184 | -0.082 | -0.178 | 0.0766 | 0.0618 | 0.0718 | 0.0160 |
| C2 | -6.283 | -2.255 | 1.377 | -0.063 | -0.023 | -0.123 | 0.0424 | 0.0094 | 0.0416 | 0.0040 |
| O3 | -4.245 | -1.122 | 2.273 | 0.174 | -0.148 | 0.046 | -0.0964 | -0.0371 | -0.0391 | 0.0065 |
| N4 | -6.052 | -3.962 | -0.563 | -0.035 | -0.145 | -0.059 | 0.1419 | 0.1097 | 0.0768 | 0.0127 |
| C5 | -3.807 | -3.290 | -2.045 | -0.040 | 0.394 | -0.017 | -0.0043 | -0.1921 | 0.0041 | 0.0378 |
| C6 | -3.423 | -1.119 | -3.472 | 0.126 | 0.040 | -0.048 | -0.0991 | 0.0307 | -0.0050 | 0.0055 |
| O7 | -5.416 | 0.015 | -3.938 | 0.016 | 0.000 | 0.023 | 0.0258 | 0.0152 | -0.0129 | -0.0001 |
| C8 | -0.927 | -0.389 | -3.994 | -0.001 | -0.127 | 0.049 | 0.0624 | 0.0731 | -0.0368 | 0.0056 |
| C9 | 0.627 | 0.691 | -1.750 | 0.085 | 0.209 | -0.106 | -0.0437 | -0.1163 | 0.0910 | 0.0188 |
| O10 | -0.872 | 2.308 | -0.130 | -0.047 | 0.067 | 0.059 | 0.0559 | 0.0316 | -0.0501 | 0.0017 |
| C11 | 3.140 | 1.771 | -2.431 | 0.093 | 0.067 | -0.057 | -0.0199 | 0.0003 | 0.1071 | 0.0040 |
| C12 | 5.070 | 2.074 | -0.265 | 0.268 | 0.031 | -0.099 | -0.1497 | 0.1136 | -0.0146 | 0.0176 |
| C13 | 6.565 | 0.326 | 0.113 | -0.228 | -0.036 | -0.108 | 0.2326 | -0.1833 | 0.0101 | 0.0238 |
| C14 | 8.721 | 0.553 | 1.999 | 0.322 | -0.068 | -0.288 | -0.1766 | 0.1448 | 0.0068 | 0.0343 |
| C15 | 8.146 | 2.521 | 3.911 | 0.119 | -0.055 | -0.089 | 0.0082 | -0.0206 | 0.0061 | -0.0008 |
| C16 | 6.018 | 4.304 | 3.942 | -0.026 | 0.040 | 0.311 | 0.0344 | -0.1781 | -0.1692 | 0.0303 |
| C17 | 4.686 | 3.991 | 1.615 | 0.242 | -0.009 | 0.049 | -0.0429 | 0.0440 | 0.0024 | 0.0053 |
| H18 | -8.409 | -2.395 | 4.765 | 0.053 | 0.115 | -0.038 | -0.0143 | -0.0080 | -0.0365 | 0.0001 |
| H19 | -9.679 | -0.294 | 2.682 | -0.187 | -0.060 | 0.072 | 0.0029 | -0.0011 | -0.0108 | 0.0006 |
| H20 | -10.306 | -3.430 | 2.062 | -0.216 | 0.054 | 0.028 | -0.0309 | -0.0411 | -0.0207 | -0.0019 |
| H21 | -7.460 | -4.489 | -1.322 | 0.159 | -0.048 | -0.021 | -0.1234 | -0.0432 | -0.0715 | 0.0080 |
| H22 | -2.198 | -3.763 | -0.974 | -0.079 | 0.221 | -0.138 | 0.0180 | 0.0009 | 0.0231 | 0.0022 |
| H23 | -3.803 | -5.474 | -3.166 | 0.009 | -0.284 | 0.267 | 0.0100 | 0.0659 | 0.0041 | 0.0088 |
| H24 | -1.025 | 1.368 | -5.071 | 0.060 | -0.002 | 0.217 | -0.0082 | -0.0039 | -0.0181 | 0.0022 |
| H25 | 0.143 | -1.753 | -5.117 | 0.036 | 0.016 | -0.106 | -0.0001 | -0.0021 | 0.0076 | 0.0004 |
| H26 | 0.723 | -1.288 | -0.502 | -0.213 | -0.074 | 0.021 | 0.0163 | 0.0466 | -0.0209 | 0.0037 |
| H27 | -2.164 | 1.415 | 0.639 | -0.086 | 0.081 | -0.147 | -0.0293 | -0.0298 | 0.0192 | 0.0014 |
| H28 | 3.939 | 0.706 | -3.709 | -0.025 | 0.165 | 0.100 | 0.0389 | -0.0491 | -0.0769 | 0.0084 |
| H29 | 2.387 | 3.398 | -2.970 | -0.219 | -0.130 | 0.264 | -0.0063 | 0.0874 | -0.0409 | 0.0104 |
| H30 | 7.182 | -1.488 | -1.351 | 0.081 | -0.330 | -0.235 | -0.0341 | 0.0539 | 0.0362 | 0.0145 |
| H31 | 9.882 | -0.700 | 2.577 | -0.056 | -0.003 | 0.024 | 0.0832 | -0.0906 | 0.0239 | 0.0019 |
| H32 | 9.274 | 2.482 | 5.673 | 0.001 | -0.307 | 0.069 | 0.0016 | 0.0024 | -0.0155 | 0.0009 |
| H33 | 5.950 | 5.858 | 4.775 | 0.208 | 0.069 | -0.182 | -0.0106 | 0.1269 | 0.0897 | 0.0049 |
| H34 | 2.969 | 5.295 | 1.060 | 0.081 | 0.001 | -0.237 | 0.0385 | -0.0220 | 0.0181 | 0.0006 |

Sum of the work: 0.2902 hartree. Energy above the relaxed shape: 0.2972 hartree